Tautomeric equilibria (calculated, isolated molecules, 298.15 K, from a machine-learned potential, ±1.7 kJ/mol)

| tautomer A | tautomer B | ΔH (A to B) (kJ/mol) | ΔG (A to B) (kJ/mol) |
| --- | --- | --- | --- |
| COCC(=O)NO | COCC(O)N=O | 109.5 | 107.5 |
| COCC(=O)NO | COC=C(O)NO | 97.5 | 97.5 |
| COCC(=O)NO | COCC(O)=NO | 16.8 | 17.4 |
| CC(=O)C(=O)CP(C)C | CC(=O)C(O)=CP(C)C | 13.0 | 13.3 |
| CC(=O)C(=O)CP(C)C | C=C(O)C(=O)CP(C)C | 21.0 | 25.2 |
| CC(=O)C(=O)CP(C)C | C=C(O)C(O)=CP(C)C | 66.6 | 68.1 |
| CC(C)CC(C=O)N=O | CC(C)CC(=CO)N=O | -17.9 | -13.0 |
| CC(C)CC(C=O)N=O | CC(C)CC(C=O)=NO | -91.7 | -87.8 |
| c1ncc2c(n1)NC2 | C1=NC2=NCC2=CN1 | 61.6 | 60.3 |
| c1ncc2c(n1)NC2 | C1=NC=C2CN=C2N1 | 53.6 | 52.6 |
| CC(=O)CCSCCO | C=C(O)CCSCCO | 50.6 | 50.9 |
| CC(=O)CCSCCO | CC(O)=CCSCCO | 33.9 | 33.8 |
| C=CCC(=O)NCC=O | C=CCC(O)=NC=CO | 66.6 | 69.4 |
| C=CCC(=O)NCC=O | C=CCC(O)=NCC=O | 64.3 | 66.9 |
| C=CCC(=O)NCC=O | C=CC=C(O)NCC=O | 83.3 | 83.6 |
| C=CCC(=O)NCC=O | C=CC=C(O)NC=CO | 112.7 | 113.6 |